**Conformers (calculated, isolated molecules, atoms numbered as in the SMILES, hydrogens last, machine-learned potential, ±0.1 kcal/mol)**

C#CC[C@@H](Br)c1ccc(Cl)cc1

conformer  shape                                relative energy (kcal/mol)
1          C2-C3-C4-Br5 176°; C3-C4-C6-C7 126°  0.00
2          C2-C3-C4-Br5 64°; C3-C4-C6-C7 119°   0.76
3          C2-C3-C4-Br5 -63°; C3-C4-C6-C7 106°  1.23

C#CC[C@@H](S)Br

conformer  shape                               relative energy (kcal/mol)
1          C2-C3-C4-S5 -60°; C3-C4-S5-H11 52°  0.00
2          C2-C3-C4-S5 66°; C3-C4-S5-H11 -56°  0.46
3          C2-C3-C4-S5 64°; C3-C4-S5-H11 58°   0.80
4          C2-C3-C4-S5 171°; C3-C4-S5-H11 60°  0.84
5          C2-C3-C4-S5 65°; C3-C4-S5-H11 179°  0.90

C#CCC[C@@H](Br)C(C)=O

conformer  shape                                                   relative energy (kcal/mol)
1          C2-C3-C4-C5 -56°; C3-C4-C5-Br6 176°; C4-C5-C7-C8 161°   0.00
2          C2-C3-C4-C5 58°; C3-C4-C5-Br6 65°; C4-C5-C7-C8 163°     0.18
3          C2-C3-C4-C5 60°; C3-C4-C5-Br6 66°; C4-C5-C7-C8 -51°     1.29
4          C2-C3-C4-C5 -176°; C3-C4-C5-Br6 174°; C4-C5-C7-C8 162°  1.58
5          C2-C3-C4-C5 176°; C3-C4-C5-Br6 65°; C4-C5-C7-C8 164°    1.58

C#CCC[C@@H](Br)c1ccc(C(F)(F)F)cc1

conformer  shape                                                                        relative energy (kcal/mol)
1          C2-C3-C4-C5 -58°; C3-C4-C5-Br6 178°; C4-C5-C7-C8 115°; C9-C10-C11-F12 97°    0.00
2          C2-C3-C4-C5 60°; C3-C4-C5-Br6 64°; C4-C5-C7-C8 117°; C9-C10-C11-F12 104°     0.21
3          C2-C3-C4-C5 176°; C3-C4-C5-Br6 63°; C4-C5-C7-C8 -59°; C9-C10-C11-F12 43°     1.21
4          C2-C3-C4-C5 -179°; C3-C4-C5-Br6 177°; C4-C5-C7-C8 125°; C9-C10-C11-F12 -27°  1.28
5          C2-C3-C4-C5 72°; C3-C4-C5-Br6 170°; C4-C5-C7-C8 119°; C9-C10-C11-F12 31°     1.90

C#CCC[C@@H](Br)c1ccc(C)cc1

conformer  shape                                                   relative energy (kcal/mol)
1          C2-C3-C4-C5 -60°; C3-C4-C5-Br6 177°; C4-C5-C7-C8 116°   0.00
2          C2-C3-C4-C5 59°; C3-C4-C5-Br6 63°; C4-C5-C7-C8 119°     0.24
3          C2-C3-C4-C5 -179°; C3-C4-C5-Br6 176°; C4-C5-C7-C8 125°  0.99
4          C2-C3-C4-C5 176°; C3-C4-C5-Br6 63°; C4-C5-C7-C8 122°    1.06
5          C2-C3-C4-C5 75°; C3-C4-C5-Br6 169°; C4-C5-C7-C8 119°    2.38

C#CCC[C@@H](Cl)Br

conformer  shape                                relative energy (kcal/mol)
1          C2-C3-C4-C5 60°; C3-C4-C5-Cl6 64°    0.00
2          C2-C3-C4-C5 180°; C3-C4-C5-Cl6 -61°  0.82
3          C2-C3-C4-C5 175°; C3-C4-C5-Cl6 63°   1.04
4          C2-C3-C4-C5 89°; C3-C4-C5-Cl6 -59°   3.21
5          C2-C3-C4-C5 -95°; C3-C4-C5-Cl6 -64°  3.36